Enthalpies of homolysis, calculated (gas phase, 298.15 K, some bonds left out, ±0.02 eV)

O=C(CBr)NCF

| bond | radicals formed | enthalpy of homolysis (eV) |
| --- | --- | --- |
| N-H | O=C(CBr)[N]CF + [H] | 4.812 |
| C-F | [CH2]NC(=O)CBr + [F] | 4.705 |
| C-N | [NH]C(=O)CBr + [CH2]F | 4.448 |
| C-H | O=C(CBr)N[CH]F + [H] | 4.288 |
| C-N | O=[C]CBr + [NH]CF | 4.157 |
| C-H | O=C([CH]Br)NCF + [H] | 4.069 |
| C-C | O=[C]NCF + [CH2]Br | 3.756 |
| C-Br | [CH2]C(=O)NCF + [Br] | 2.842 |

O=C(CBr)NCO

| bond | radicals formed | enthalpy of homolysis (eV) |
| --- | --- | --- |
| N-H | O=C(CBr)[N]CO + [H] | 4.790 |
| O-H | [O]CNC(=O)CBr + [H] | 4.670 |
| C-N | [NH]C(=O)CBr + [CH2]O | 4.334 |
| C-N | O=[C]CBr + [NH]CO | 4.261 |
| C-H | O=C([CH]Br)NCO + [H] | 4.076 |
| C-H | O=C(CBr)N[CH]O + [H] | 4.019 |
| C-O | [CH2]NC(=O)CBr + [OH] | 4.008 |
| C-C | O=[C]NCO + [CH2]Br | 3.795 |
| C-Br | [CH2]C(=O)NCO + [Br] | 2.848 |

O=C(CBr)NC[N+](=O)[O-]

| bond | radicals formed | enthalpy of homolysis (eV) |
| --- | --- | --- |
| N-H | O=C(CBr)[N]C[N+](=O)[O-] + [H] | 4.869 |
| C-N | [NH]C(=O)CBr + [CH2][N+](=O)[O-] | 4.257 |
| C-N | O=[C]CBr + [NH]C[N+](=O)[O-] | 4.158 |
| C-H | O=C([CH]Br)NC[N+](=O)[O-] + [H] | 4.064 |
| C-H | O=C(CBr)N[CH][N+](=O)[O-] + [H] | 3.865 |
| C-C | O=[C]NC[N+](=O)[O-] + [CH2]Br | 3.828 |
| C-Br | [CH2]C(=O)NC[N+](=O)[O-] + [Br] | 2.826 |
| C-N | [CH2]NC(=O)CBr + O=[N+][O-] | 2.355 |

O=C(CBr)NC[SiH3]

| bond | radicals formed | enthalpy of homolysis (eV) |
| --- | --- | --- |
| N-H | O=C(CBr)[N]C[SiH3] + [H] | 4.512 |
| C-H | O=C([CH]Br)NC[SiH3] + [H] | 4.099 |
| C-N | O=[C]CBr + [NH]C[SiH3] | 4.088 |
| C-N | [NH]C(=O)CBr + [CH2][SiH3] | 4.024 |
| Si-H | O=C(CBr)NC[SiH2] + [H] | 4.005 |
| C-H | O=C(CBr)N[CH][SiH3] + [H] | 3.839 |
| C-C | O=[C]NC[SiH3] + [CH2]Br | 3.772 |
| C-Si | [CH2]NC(=O)CBr + [SiH3] | 3.330 |
| C-Br | [CH2]C(=O)NC[SiH3] + [Br] | 2.888 |

O=C(CBr)NCc1ccccc1

| bond | radicals formed | enthalpy of homolysis (eV) |
| --- | --- | --- |
| C-H | O=C(CBr)NCc1cc[c]cc1 + [H] | 4.894 |
| C-H | O=C(CBr)NCc1c[c]ccc1 + [H] | 4.883 |
| C-H | O=C(CBr)NCc1[c]cccc1 + [H] | 4.878 |
| N-H | O=C(CBr)[N]Cc1ccccc1 + [H] | 4.746 |
| C-N | O=[C]CBr + [NH]Cc1ccccc1 | 4.260 |
| C-C | [CH2]NC(=O)CBr + [c]1ccccc1 | 4.174 |
| C-H | O=C([CH]Br)NCc1ccccc1 + [H] | 4.094 |
| C-C | O=[C]NCc1ccccc1 + [CH2]Br | 3.770 |
| C-N | [NH]C(=O)CBr + [CH2]c1ccccc1 | 3.734 |
| C-H | O=C(CBr)N[CH]c1ccccc1 + [H] | 3.577 |
| C-Br | [CH2]C(=O)NCc1ccccc1 + [Br] | 2.884 |

O=C(CC(=O)OO)NCCO

| bond | radicals formed | enthalpy of homolysis (eV) |
| --- | --- | --- |
| N-H | O=C(CC(=O)OO)[N]CCO + [H] | 4.758 |
| O-H | [O]CCNC(=O)CC(=O)OO + [H] | 4.596 |
| C-N | [NH]C(=O)CC(=O)OO + [CH2]CO | 4.372 |
| C-N | O=[C]CC(=O)OO + [NH]CCO | 4.346 |
| O-H | [O]OC(=O)CC(=O)NCCO + [H] | 4.250 |
| C-O | [CH2]CNC(=O)CC(=O)OO + [OH] | 4.182 |
| C-H | O=C([CH]C(=O)OO)NCCO + [H] | 4.084 |
| C-H | O=C(CC(=O)OO)N[CH]CO + [H] | 4.079 |
| C-H | O=C(CC(=O)OO)NC[CH]O + [H] | 4.023 |
| C-C | O=[C]NCCO + [CH2]C(=O)OO | 3.653 |
| C-O | O=[C]CC(=O)NCCO + [O]O | 3.581 |
| C-C | [CH2]NC(=O)CC(=O)OO + [CH2]O | 3.555 |
| O-O | [O]C(=O)CC(=O)NCCO + [OH] | 2.047 |

O=C(CC(F)(F)F)NCC1CC1

| bond | radicals formed | enthalpy of homolysis (eV) |
| --- | --- | --- |
| C-F | O=C(C[C](F)F)NCC1CC1 + [F] | 5.482 |
| C-H | O=C(CC(F)(F)F)NCC1[CH]C1 + [H] | 4.727 |
| N-H | O=C(CC(F)(F)F)[N]CC1CC1 + [H] | 4.703 |
| C-H | O=C(CC(F)(F)F)NC[C]1CC1 + [H] | 4.629 |
| C-H | O=C([CH]C(F)(F)F)NCC1CC1 + [H] | 4.338 |
| C-N | O=[C]CC(F)(F)F + [NH]CC1CC1 | 4.270 |
| C-C | [CH2]C(=O)NCC1CC1 + F[C](F)F | 4.139 |
| C-N | [NH]C(=O)CC(F)(F)F + [CH2]C1CC1 | 4.138 |
| C-C | [CH2]NC(=O)CC(F)(F)F + [CH]1CC1 | 4.033 |
| C-H | O=C(CC(F)(F)F)N[CH]C1CC1 + [H] | 4.018 |
| C-C | O=[C]NCC1CC1 + [CH2]C(F)(F)F | 3.822 |

O=C(CC(F)(F)F)NCCc1ccccc1

| bond | radicals formed | enthalpy of homolysis (eV) |
| --- | --- | --- |
| C-F | O=C(C[C](F)F)NCCc1ccccc1 + [F] | 5.505 |
| C-H | O=C(CC(F)(F)F)NCCc1cc[c]cc1 + [H] | 4.899 |
| C-H | O=C(CC(F)(F)F)NCCc1c[c]ccc1 + [H] | 4.881 |
| C-H | O=C(CC(F)(F)F)NCCc1[c]cccc1 + [H] | 4.871 |
| N-H | O=C(CC(F)(F)F)[N]CCc1ccccc1 + [H] | 4.788 |
| C-C | [CH2]CNC(=O)CC(F)(F)F + [c]1ccccc1 | 4.559 |
| C-H | O=C([CH]C(F)(F)F)NCCc1ccccc1 + [H] | 4.352 |
| C-N | [NH]C(=O)CC(F)(F)F + [CH2]Cc1ccccc1 | 4.341 |
| C-N | O=[C]CC(F)(F)F + [NH]CCc1ccccc1 | 4.337 |
| C-C | [CH2]C(=O)NCCc1ccccc1 + F[C](F)F | 4.145 |
| C-H | O=C(CC(F)(F)F)N[CH]Cc1ccccc1 + [H] | 4.074 |
| C-H | O=C(CC(F)(F)F)NC[CH]c1ccccc1 + [H] | 3.952 |
| C-C | O=[C]NCCc1ccccc1 + [CH2]C(F)(F)F | 3.859 |
| C-C | [CH2]NC(=O)CC(F)(F)F + [CH2]c1ccccc1 | 3.181 |